Bond dissociation enthalpy by substituent, computed (gas phase, 298.15 K, ±0.6 kcal/mol):

{"substituent": "4-(trifluoromethyl)phenyl", "molecule": "FC(F)(F)OCOCc1ccc(C(F)(F)F)cc1", "product": "FC(F)(F)OCO[CH]c1ccc(C(F)(F)F)cc1 + [H]", "bond_dissociation_enthalpy_kcal_per_mol": 84.6}
{"substituent": "4-methylphenyl", "molecule": "Cc1ccc(COCOC(F)(F)F)cc1", "product": "Cc1ccc([CH]OCOC(F)(F)F)cc1 + [H]", "bond_dissociation_enthalpy_kcal_per_mol": 87.1}
{"substituent": "methylthio", "molecule": "CSCOCOC(F)(F)F", "product": "CS[CH]OCOC(F)(F)F + [H]", "bond_dissociation_enthalpy_kcal_per_mol": 95.1}
{"substituent": "2-hydroxyethyl", "molecule": "OCCCOCOC(F)(F)F", "product": "OCC[CH]OCOC(F)(F)F + [H]", "bond_dissociation_enthalpy_kcal_per_mol": 97.0}
{"substituent": "H", "molecule": "COCOC(F)(F)F", "product": "[CH2]OCOC(F)(F)F + [H]", "bond_dissociation_enthalpy_kcal_per_mol": 98.4}